# Isomers (computed, isolated molecules, 298.15 K)

## C5H8FNO2 (±1.7 kJ/mol)

{"isomer": "C=CCOC(=O)NCF", "delta_h_relative_to_the_lowest_isomer_listed_kj_per_mol": 0}
{"isomer": "N=C(CCF)OCC=O", "delta_h_relative_to_the_lowest_isomer_listed_kj_per_mol": 64}

## C5H7FO2 (±0.8 kJ/mol)

{"isomer": "O=C[C@H]1C[C@@H](F)CO1", "delta_h_relative_to_the_lowest_isomer_listed_kj_per_mol": 0}
{"isomer": "O=C[C@H]1C[C@H](F)CO1", "delta_h_relative_to_the_lowest_isomer_listed_kj_per_mol": 4}

## C10H8FNO2 (±3 kJ/mol)

{"isomer": "CC(=O)Oc1c[nH]c2cc(F)ccc12", "delta_h_relative_to_the_lowest_isomer_listed_kj_per_mol": 0}
{"isomer": "CC(=O)Nc1ccc2cc(F)oc2c1", "delta_h_relative_to_the_lowest_isomer_listed_kj_per_mol": 15}
{"isomer": "OCc1cc(-c2ccc(F)cc2)on1", "delta_h_relative_to_the_lowest_isomer_listed_kj_per_mol": 166}
{"isomer": "O=[N+]([O-])c1ccc([C@H]2[C@@H]3[C@@H](F)[C@H]23)cc1", "delta_h_relative_to_the_lowest_isomer_listed_kj_per_mol": 492}
{"isomer": "O=[N+]([O-])[C@@H]1[C@H]2[C@H](c3ccc(F)cc3)[C@H]21", "delta_h_relative_to_the_lowest_isomer_listed_kj_per_mol": 495}